Computed deprotonation enthalpies (gas phase, 298.15 K, ±0.5 kcal/mol):

O=C1CC(c2cccs2)N1

ion formed,atom,deprotonation enthalpy (kcal/mol)
O=C1CC(c2cccs2)[N-]1,N,352.2
O=C1[CH-]C(c2cccs2)N1,C,367.7

O=C1CC(c2ccncc2)N1

ion formed,atom,deprotonation enthalpy (kcal/mol)
O=C1CC(c2ccncc2)[N-]1,N,348.7
O=C1[CH-]C(c2ccncc2)N1,C,364.7